Computed electron affinities of radicals (gas phase, 298.15 K, ±0.4 kcal/mol):

| radical | anion | electron affinity (kcal/mol) |
| --- | --- | --- |
| CC([O])(O)CN | CC([O-])(O)CN | 60.7 |